Calculated electron affinities of radicals (isolated molecules, 298.15 K, machine-learned potential, ±0.7 kcal/mol)

radical: anion, electron affinity (kcal/mol)
CC(C)(C)c1cc2c(B([O])OC(N)=O)nccc2cn1: CC(C)(C)c1cc2c(B([O-])OC(N)=O)nccc2cn1, 93.7
CC(C)(C)c1cc2c(B(O)OC([NH])=O)nccc2cn1: CC(C)(C)c1cc2c(B(O)OC([NH-])=O)nccc2cn1, 86.1
CCC[N]C(=O)OCSC: CCC[N-]C(=O)OCSC, 67.7